Computed torsional profiles (gas phase, the rest relaxed at each angle, atoms numbered as in the SMILES, hydrogens last, machine-learned potential, ±0.4 kJ/mol)

C1CCC(C2CCC2)CC1

C3-C4-C5-C6 angle (degrees),energy (kJ/mol)
-150,6.2
-120,20.7
-90,12.7
-60,5.1
-30,15.4
0,25.2
30,15.4
60,5.1
90,12.7
120,20.7
150,6.2
180,0.0

Brc1ccc(Cc2ccccc2)s1

C4-C5-C6-C7 angle (degrees),energy (kJ/mol)
-150,1.3
-120,0.4
-90,2.9
-60,3.5
-30,1.3
0,0.0
30,1.3
60,3.5
90,2.9
120,0.4
150,1.3
180,3.2